## Bond strengths of CSc1nc2ccc(Cc3ccccc3)cc2[nH]1 (calculated, isolated molecules, 298.15 K, machine-learned potential, ±0.03 eV)

bond: radicals formed; bond dissociation enthalpy (eV)
C-S: [CH3] + [S]c1nc2ccc(Cc3ccccc3)cc2[nH]1; 2.880
C-S: C[S] + [c]1nc2ccc(Cc3ccccc3)cc2[nH]1; 3.990
C-C: CSc1nc2cc[c]cc2[nH]1 + [CH2]c1ccccc1; 3.946
C-C: [CH2]c1ccc2nc(SC)[nH]c2c1 + [c]1ccccc1; 3.904
C-H: [CH2]Sc1nc2ccc(Cc3ccccc3)cc2[nH]1 + [H]; 4.159
C-H: CSc1nc2[c]cc(Cc3ccccc3)cc2[nH]1 + [H]; 4.953
C-H: CSc1nc2c[c]c(Cc3ccccc3)cc2[nH]1 + [H]; 4.894
C-H: CSc1nc2ccc([CH]c3ccccc3)cc2[nH]1 + [H]; 3.573
C-H: CSc1nc2ccc(Cc3[c]cccc3)cc2[nH]1 + [H]; 4.879
C-H: CSc1nc2ccc(Cc3c[c]ccc3)cc2[nH]1 + [H]; 4.875
C-H: CSc1nc2ccc(Cc3cc[c]cc3)cc2[nH]1 + [H]; 4.893
C-H: CSc1nc2ccc(Cc3ccccc3)[c]c2[nH]1 + [H]; 4.927
N-H: CSC1=Nc2ccc(Cc3ccccc3)cc2[N]1 + [H]; 3.982